**Reaction enthalpies from bond strengths (computed, isolated molecules, 298.15 K, bond dissociation enthalpies in kJ/mol, ±3 kJ/mol)**

CS(=O)(=O)CNS(=O)(=O)c1cccc([N+](=O)[O-])c1 + hydrogen fluoride (F) -> CS(=O)(=O)CNS(=O)(=O)c1cccc(F)c1 + O=[NH+][O-]; broken C-N in CS(=O)(=O)CNS(=O)(=O)c1cccc([N+](=O)[O-])c1 299.7, F-H in hydrogen fluoride (F) 570.3; formed C-F in CS(=O)(=O)CNS(=O)(=O)c1cccc(F)c1 527.1, N-H in O=[NH+][O-] 294.5; ΔH 870.0 - 821.6 = 48.4 kJ/mol